# Computed electron affinities of radicals (isolated molecules, 298.15 K, from a machine-learned potential, ±1.9 kJ/mol)

radical	anion	electron affinity (kJ/mol)
[CH2]C(=O)C1C=CCOO1	[CH2-]C(=O)C1C=CCOO1	207
CC(C)(F)[CH]C=O	CC(C)(F)[CH-]C=O	206